Computed isomers (gas phase, 298.15 K, ±1.2 kJ/mol)

**C18H23NO3S**

| isomer | enthalpy above the lowest of these (kJ/mol) |
| --- | --- |
| C#C[C@@H]1c2c(noc2C=O)C[C@@H](C[C@@H]2CCC[C@@H]2SC)C[C@@H]1O | 9.1 |
| C#C[C@@H]1c2c(noc2C=O)C[C@@H](C[C@@H]2CCC[C@H]2SC)C[C@@H]1O | 0.0 |
| C#C[C@@H]1c2c(noc2C=O)C[C@@H](C[C@H]2CCC[C@@H]2SC)C[C@@H]1O | 2.3 |
| C#C[C@@H]1c2c(noc2C=O)C[C@@H](C[C@H]2CCC[C@H]2SC)C[C@H]1O | 9.3 |

**C10H16O3**

| isomer | enthalpy above the lowest of these (kJ/mol) |
| --- | --- |
| COC(=O)[C@@]12CCC[C@H]1CCOC2 | 10.6 |
| COC(=O)[C@@]12CCC[C@@H]1CCOC2 | 0.0 |

**C18H19NO3**

| isomer | enthalpy above the lowest of these (kJ/mol) |
| --- | --- |
| CC(C)(COC(=O)c1ccccc1)c1ccccc1/C=N/O | 0.0 |
| CC(C)(COC(=O)c1ccccc1)c1ccccc1/C=N\O | 1.1 |

**C6H13NOSSi**

| isomer | enthalpy above the lowest of these (kJ/mol) |
| --- | --- |
| C[Si](C)(C)CC(=O)/N=C\S | 1.0 |
| C[Si](C)(C)CC(=O)/N=C/S | 0.0 |